**Electron affinities of radicals, computed (gas phase, 298.15 K, ±2 kJ/mol)**

radical: anion | electron affinity (kJ/mol)
[C]#CC1CCC(=O)CC1: [C-]#CC1CCC(=O)CC1 | 317
C#CC1C[CH]C(=O)CC1: C#CC1C[CH-]C(=O)CC1 | 173
C1=CN=C(C2CC2)[N]1: c1c[n-]c(C2CC2)n1 | 230